Effects of one substituent, computed (gas phase, 298.15 K, ±0.5 kcal/mol)

**Bond dissociation enthalpy**

substituent	molecule	product	bond dissociation enthalpy (kcal/mol)
H	N#CC(=O)CCC=O	[CH2]CC(=O)C#N + [CH]=O	84.3
acetyl	CC(=O)C(=O)CCC(=O)C#N	CC(=O)[C]=O + [CH2]CC(=O)C#N	85.0
methyl	CC(=O)CCC(=O)C#N	C[C]=O + [CH2]CC(=O)C#N	85.0
2-thienyl	N#CC(=O)CCC(=O)c1cccs1	[CH2]CC(=O)C#N + O=[C]c1cccs1	85.5
hydroxy	N#CC(=O)CCC(=O)O	[CH2]CC(=O)C#N + O=[C]O	93.4
trifluoromethoxy	N#CC(=O)CCC(=O)OC(F)(F)F	[CH2]CC(=O)C#N + O=[C]OC(F)(F)F	93.7

**Deprotonation enthalpy**

substituent	molecule	product	deprotonation enthalpy (kcal/mol)
nitro	O=[N+]([O-])c1ccc(Cl)[nH]1	O=[N+]([O-])c1ccc(Cl)[n-]1	326.1
methylsulfonyl	CS(=O)(=O)c1ccc(Cl)[nH]1	CS(=O)(=O)c1ccc(Cl)[n-]1	328.1
cyano	N#Cc1ccc(Cl)[nH]1	N#Cc1ccc(Cl)[n-]1	328.2
trifluoromethyl	FC(F)(F)c1ccc(Cl)[nH]1	FC(F)(F)c1ccc(Cl)[n-]1	333.0
formyl	O=Cc1ccc(Cl)[nH]1	O=Cc1ccc(Cl)[n-]1	334.0
acetoxy	CC(=O)Oc1ccc(Cl)[nH]1	CC(=O)Oc1ccc(Cl)[n-]1	335.7
bromo	Clc1ccc(Br)[nH]1	Clc1ccc(Br)[n-]1	335.9
acetyl	CC(=O)c1ccc(Cl)[nH]1	CC(=O)c1ccc(Cl)[n-]1	336.1
chloro	Clc1ccc(Cl)[nH]1	Clc1ccc(Cl)[n-]1	336.7
carboxy	O=C(O)c1ccc(Cl)[nH]1	O=C(O)c1ccc(Cl)[n-]1	336.8
fluoro	Fc1ccc(Cl)[nH]1	Fc1ccc(Cl)[n-]1	337.1
phenyl	Clc1ccc(-c2ccccc2)[nH]1	Clc1ccc(-c2ccccc2)[n-]1	338.5
methoxycarbonyl	COC(=O)c1ccc(Cl)[nH]1	COC(=O)c1ccc(Cl)[n-]1	338.6
acetamido	CC(=O)Nc1ccc(Cl)[nH]1	CC(=O)Nc1ccc(Cl)[n-]1	339.2
ethynyl	C#Cc1ccc(Cl)[nH]1	C#Cc1ccc(Cl)[n-]1	339.4
mercapto	Sc1ccc(Cl)[nH]1	Sc1ccc(Cl)[n-]1	340.3
hydroxymethyl	OCc1ccc(Cl)[nH]1	OCc1ccc(Cl)[n-]1	340.7
hydroxy	Oc1ccc(Cl)[nH]1	Oc1ccc(Cl)[n-]1	341.4
methylthio	CSc1ccc(Cl)[nH]1	CSc1ccc(Cl)[n-]1	341.6
vinyl	C=Cc1ccc(Cl)[nH]1	C=Cc1ccc(Cl)[n-]1	342.3
benzyl	Clc1ccc(Cc2ccccc2)[nH]1	Clc1ccc(Cc2ccccc2)[n-]1	343.8
methoxy	COc1ccc(Cl)[nH]1	COc1ccc(Cl)[n-]1	343.9
aminomethyl	NCc1ccc(Cl)[nH]1	NCc1ccc(Cl)[n-]1	344.6
dimethylamino	CN(C)c1ccc(Cl)[nH]1	CN(C)c1ccc(Cl)[n-]1	344.9
tert-butyl	CC(C)(C)c1ccc(Cl)[nH]1	CC(C)(C)c1ccc(Cl)[n-]1	345.0
cyclopropyl	Clc1ccc(C2CC2)[nH]1	Clc1ccc(C2CC2)[n-]1	345.3
isopropyl	CC(C)c1ccc(Cl)[nH]1	CC(C)c1ccc(Cl)[n-]1	345.7
amino	Nc1ccc(Cl)[nH]1	Nc1ccc(Cl)[n-]1	346.3
ethyl	CCc1ccc(Cl)[nH]1	CCc1ccc(Cl)[n-]1	346.7
H	Clc1ccc[nH]1	Clc1ccc[n-]1	347.4
methyl	Cc1ccc(Cl)[nH]1	Cc1ccc(Cl)[n-]1	347.9

substituent	molecule	product	deprotonation enthalpy (kcal/mol)
nitro	O=[N+]([O-])c1cc[nH]n1	O=[N+]([O-])c1cc[n-]n1	332.1
carboxy	O=C(O)c1cc[nH]n1	O=C(O)c1cc[n-]n1	333.4
methylsulfonyl	CS(=O)(=O)c1cc[nH]n1	CS(=O)(=O)c1cc[n-]n1	333.8
cyano	N#Cc1cc[nH]n1	N#Cc1cc[n-]n1	334.8
formyl	O=Cc1cc[nH]n1	O=Cc1cc[n-]n1	339.1
trifluoromethyl	FC(F)(F)c1cc[nH]n1	FC(F)(F)c1cc[n-]n1	339.9
carbamoyl	NC(=O)c1cc[nH]n1	NC(=O)c1cc[n-]n1	341.5
methoxycarbonyl	COC(=O)c1cc[nH]n1	COC(=O)c1cc[n-]n1	342.9
bromo	Brc1cc[nH]n1	Brc1cc[n-]n1	343.6
acetoxy	CC(=O)Oc1cc[nH]n1	CC(=O)Oc1cc[n-]n1	343.7
chloro	Clc1cc[nH]n1	Clc1cc[n-]n1	344.8
ethynyl	C#Cc1cc[nH]n1	C#Cc1cc[n-]n1	345.4
acetamido	CC(=O)Nc1cc[nH]n1	CC(=O)Nc1cc[n-]n1	346.3
phenyl	c1ccc(-c2cc[nH]n2)cc1	c1ccc(-c2cc[n-]n2)cc1	347.0
hydroxymethyl	OCc1cc[nH]n1	OCc1cc[n-]n1	347.1
mercapto	Sc1cc[nH]n1	Sc1cc[n-]n1	347.6
fluoro	Fc1cc[nH]n1	Fc1cc[n-]n1	348.2
methylthio	CSc1cc[nH]n1	CSc1cc[n-]n1	349.2
vinyl	C=Cc1cc[nH]n1	C=Cc1cc[n-]n1	349.6
benzyl	c1ccc(Cc2cc[nH]n2)cc1	c1ccc(Cc2cc[n-]n2)cc1	350.7
aminomethyl	NCc1cc[nH]n1	NCc1cc[n-]n1	351.0
hydroxy	Oc1cc[nH]n1	Oc1cc[n-]n1	352.7
tert-butyl	CC(C)(C)c1cc[nH]n1	CC(C)(C)c1cc[n-]n1	353.0
cyclopropyl	c1cc(C2CC2)n[nH]1	c1cc(C2CC2)n[n-]1	353.7
methoxy	COc1cc[nH]n1	COc1cc[n-]n1	353.9
isopropyl	CC(C)c1cc[nH]n1	CC(C)c1cc[n-]n1	354.2
H	c1cn[nH]c1	c1cn[n-]c1	354.6
ethyl	CCc1cc[nH]n1	CCc1cc[n-]n1	354.8
dimethylamino	CN(C)c1cc[nH]n1	CN(C)c1cc[n-]n1	355.1
amino	Nc1cc[nH]n1	Nc1cc[n-]n1	356.0